**Calculated conformers (gas phase, atoms numbered as in the SMILES, hydrogens last, from a machine-learned potential, ±0.4 kJ/mol)**

N#CCC(=O)/C=C/CCN:

conformer,shape,relative energy (kJ/mol)
1,C2-C3-C4-O5 124°; C3-C4-C6-C7 -11°; C6-C7-C8-C9 -118°; C7-C8-C9-N10 63°; C8-C9-N10-H19 171°,0.0
2,C2-C3-C4-O5 -118°; C3-C4-C6-C7 4°; C6-C7-C8-C9 -122°; C7-C8-C9-N10 -61°; C8-C9-N10-H19 172°,2.9
3,C2-C3-C4-O5 -141°; C3-C4-C6-C7 179°; C6-C7-C8-C9 -110°; C7-C8-C9-N10 66°; C8-C9-N10-H19 -58°,4.5
4,C2-C3-C4-O5 -119°; C3-C4-C6-C7 2°; C6-C7-C8-C9 -114°; C7-C8-C9-N10 67°; C8-C9-N10-H19 178°,4.6
5,C2-C3-C4-O5 -146°; C3-C4-C6-C7 -180°; C6-C7-C8-C9 115°; C7-C8-C9-N10 -64°; C8-C9-N10-H19 -59°,5.4

N#CCC(=O)/C=C\CCN:

conformer,shape,relative energy (kJ/mol)
1,C2-C3-C4-O5 -139°; C3-C4-C6-C7 -176°; C6-C7-C8-C9 167°; C7-C8-C9-N10 62°; C8-C9-N10-H19 69°,0.0
2,C2-C3-C4-O5 -140°; C3-C4-C6-C7 -166°; C6-C7-C8-C9 -102°; C7-C8-C9-N10 64°; C8-C9-N10-H19 -65°,0.4
3,C2-C3-C4-O5 -140°; C3-C4-C6-C7 -169°; C6-C7-C8-C9 -104°; C7-C8-C9-N10 59°; C8-C9-N10-H19 172°,0.6
4,C2-C3-C4-O5 -137°; C3-C4-C6-C7 168°; C6-C7-C8-C9 84°; C7-C8-C9-N10 -179°; C8-C9-N10-H19 -174°,1.5
5,C2-C3-C4-O5 120°; C3-C4-C6-C7 -15°; C6-C7-C8-C9 -94°; C7-C8-C9-N10 65°; C8-C9-N10-H19 -74°,1.6

CO[C@H]1CCC[C@@H](Sc2ccccc2)C1:

conformer,shape,relative energy (kJ/mol)
1,C1-O2-C3-C4 168°; C6-C7-S8-C9 -175°; C7-S8-C9-C10 70°; O2 on C3 equatorial; S8 on C7 equatorial,0.0
2,C1-O2-C3-C4 166°; C6-C7-S8-C9 -66°; C7-S8-C9-C10 -68°; O2 on C3 equatorial; S8 on C7 equatorial,0.5
3,C1-O2-C3-C4 71°; C6-C7-S8-C9 -64°; C7-S8-C9-C10 -69°; O2 on C3 equatorial; S8 on C7 equatorial,1.1
4,C1-O2-C3-C4 73°; C6-C7-S8-C9 -173°; C7-S8-C9-C10 -105°; O2 on C3 equatorial; S8 on C7 equatorial,1.2
5,C1-O2-C3-C4 72°; C6-C7-S8-C9 60°; C7-S8-C9-C10 -95°; O2 on C3 equatorial; S8 on C7 equatorial,1.5

O=CCOCC1CC1:

conformer,shape,relative energy (kJ/mol)
1,O1-C2-C3-O4 -163°; C2-C3-O4-C5 85°; C3-O4-C5-C6 -68°; O4-C5-C6-C7 90°,0.0
2,O1-C2-C3-O4 178°; C2-C3-O4-C5 179°; C3-O4-C5-C6 179°; O4-C5-C6-C7 82°,1.0
3,O1-C2-C3-O4 -179°; C2-C3-O4-C5 -171°; C3-O4-C5-C6 -67°; O4-C5-C6-C7 162°,1.5
4,O1-C2-C3-O4 160°; C2-C3-O4-C5 -74°; C3-O4-C5-C6 178°; O4-C5-C6-C7 82°,3.0
5,O1-C2-C3-O4 2°; C2-C3-O4-C5 -75°; C3-O4-C5-C6 179°; O4-C5-C6-C7 80°,3.8

CS[C@H]1CCC[C@H]([C@@H](O)c2ccoc2)C1:

conformer,shape,relative energy (kJ/mol)
1,C1-S2-C3-C4 175°; C6-C7-C8-O9 56°; C7-C8-O9-H28 170°; C7-C8-C10-C11 -58°; S2 on C3 axial; C8 on C7 equatorial,0.0
2,C1-S2-C3-C4 169°; C6-C7-C8-O9 59°; C7-C8-O9-H28 171°; C7-C8-C10-C11 -59°; S2 on C3 equatorial; C8 on C7 axial,3.6
3,C1-S2-C3-C4 -179°; C6-C7-C8-O9 173°; C7-C8-O9-H28 179°; C7-C8-C10-C11 84°; S2 on C3 axial; C8 on C7 equatorial,4.7
4,C1-S2-C3-C4 167°; C6-C7-C8-O9 -63°; C7-C8-O9-H28 67°; C7-C8-C10-C11 43°; S2 on C3 axial; C8 on C7 equatorial,6.0
5,C1-S2-C3-C4 165°; C6-C7-C8-O9 46°; C7-C8-O9-H28 81°; C7-C8-C10-C11 163°; S2 on C3 axial; C8 on C7 equatorial,6.4

CS[C@H]1CCC[C@@H]([C@H](O)c2ccoc2)C1:

conformer,shape,relative energy (kJ/mol)
1,C1-S2-C3-C4 66°; C6-C7-C8-O9 -57°; C7-C8-O9-H28 -170°; C7-C8-C10-C11 60°; S2 on C3 equatorial; C8 on C7 equatorial,0.0
2,C1-S2-C3-C4 67°; C6-C7-C8-O9 -173°; C7-C8-O9-H28 -177°; C7-C8-C10-C11 -87°; S2 on C3 equatorial; C8 on C7 equatorial,3.9
3,C1-S2-C3-C4 -62°; C6-C7-C8-O9 -170°; C7-C8-O9-H28 -174°; C7-C8-C10-C11 77°; S2 on C3 equatorial; C8 on C7 equatorial,4.6
4,C1-S2-C3-C4 67°; C6-C7-C8-O9 63°; C7-C8-O9-H28 -65°; C7-C8-C10-C11 -46°; S2 on C3 equatorial; C8 on C7 equatorial,5.9
5,C1-S2-C3-C4 -63°; C6-C7-C8-O9 -59°; C7-C8-O9-H28 -174°; C7-C8-C10-C11 -92°; S2 on C3 equatorial; C8 on C7 equatorial,6.1